Electron affinities of radicals (computed, gas phase, 298.15 K, ±0.6 kcal/mol):

radical,anion,electron affinity (kcal/mol)
C=C[CH]C(=O)Nc1cccc(C(C)C)c1,C=C[CH-]C(=O)Nc1cccc(C(C)C)c1,43.1
C=CCC(=O)[N]c1cccc(C(C)C)c1,C=CCC(=O)[N-]c1cccc(C(C)C)c1,64.1